# Bond lengths and angles (computed, isolated molecules, atoms numbered as in the SMILES, hydrogens last)

## CCCC(=O)SCP(C)C

bond: length (Å)
- C1-C2: 1.522
- C2-C3: 1.525
- C3-C4: 1.513
- C4=O5: 1.208
- C4-S6: 1.774
- S6-C7: 1.802
- C7-P8: 1.851
- P8-C9: 1.838
- P8-C10: 1.834

angle: value (degrees)
- C1-C2-C3: 112.4
- C2-C3-C4: 111.8
- C3-C4-O5: 123.4
- C3-C4-S6: 112.8
- O5-C4-S6: 123.8
- C4-S6-C7: 100.4
- S6-C7-P8: 111.9
- C7-P8-C9: 97.3
- C7-P8-C10: 99.2
- C9-P8-C10: 99.2

## CCCC(=O)SCSC

bond: length (Å)
- C1-C2: 1.522
- C2-C3: 1.526
- C3-C4: 1.512
- C4=O5: 1.207
- C4-S6: 1.776
- S6-C7: 1.807
- C7-S8: 1.797
- S8-C9: 1.799

angle: value (degrees)
- C1-C2-C3: 112.2
- C2-C3-C4: 111.6
- C3-C4-O5: 123.3
- C3-C4-S6: 112.9
- O5-C4-S6: 123.7
- C4-S6-C7: 100.2
- S6-C7-S8: 115.1
- C7-S8-C9: 99.5

## CCCSC(=O)CC(=O)O

bond: length (Å)
- C1-C2: 1.522
- C2-C3: 1.520
- C3-S4: 1.806
- S4-C5: 1.747
- C5=O6: 1.218
- C5-C7: 1.511
- C7-C8: 1.526
- C8=O9: 1.198
- C8-O10: 1.334

angle: value (degrees)
- C1-C2-C3: 110.9
- C2-C3-S4: 113.1
- C3-S4-C5: 99.8
- S4-C5-O6: 123.6
- S4-C5-C7: 113.8
- O6-C5-C7: 122.6
- C5-C7-C8: 115.7
- C7-C8-O9: 121.2
- C7-C8-O10: 116.4
- O9-C8-O10: 122.3

## CCCSC(=O)CC(=O)OC

bond: length (Å)
- C1-C2: 1.521
- C2-C3: 1.523
- C3-S4: 1.808
- S4-C5: 1.765
- C5=O6: 1.205
- C5-C7: 1.513
- C7-C8: 1.511
- C8=O9: 1.202
- C8-O10: 1.339
- O10-C11: 1.434

angle: value (degrees)
- C1-C2-C3: 113.5
- C2-C3-S4: 113.2
- C3-S4-C5: 100.8
- S4-C5-O6: 124.8
- S4-C5-C7: 112.8
- O6-C5-C7: 122.4
- C5-C7-C8: 110.6
- C7-C8-O9: 125.6
- C7-C8-O10: 110.2
- O9-C8-O10: 124.2
- C8-O10-C11: 114.3